Molecules relaxed and distorted, calculated positions (Å). Atoms in the order of the SMILES, hydrogens last

O=C(O)C/C=N/OC(=O)CO:

Relaxed:
Positions:
O1 0.31 -3.22 1.31
C2 -0.49 -2.51 1.85
O3 -1.52 -2.96 2.59
C4 -0.49 -1.00 1.80
C5 0.58 -0.48 0.91
N6 0.26 0.34 0.00
O7 1.42 0.72 -0.72
C8 1.15 1.59 -1.73
O9 2.06 1.98 -2.40
C10 -0.28 2.02 -1.95
O11 -0.34 2.91 -3.03
H12 -1.45 -3.93 2.58
H13 -1.47 -0.64 1.48
H14 -0.34 -0.64 2.82
H15 1.61 -0.81 1.03
H16 -0.89 1.13 -2.14
H17 -0.66 2.48 -1.04
H18 0.56 3.01 -3.35

1.30 eV higher:
Positions:
O1 0.31 -3.22 1.31
C2 -0.40 -2.59 1.78
O3 -1.52 -2.96 2.59
C4 -0.49 -1.00 1.80
C5 0.58 -0.48 0.91
N6 0.26 0.34 0.00
O7 1.42 0.72 -0.72
C8 1.15 1.59 -1.73
O9 2.06 1.98 -2.40
C10 -0.28 2.02 -1.95
O11 -0.34 2.91 -3.03
H12 -1.45 -3.93 2.58
H13 -1.47 -0.64 1.48
H14 -0.34 -0.64 2.82
H15 1.61 -0.81 1.03
H16 -0.89 1.13 -2.14
H17 -0.66 2.48 -1.04
H18 0.56 3.01 -3.35

N#Cc1ccc(-c2cc(CN)on2)cc1:

0.30 eV higher:
Positions:
N1 -1.19 -4.44 4.42
C2 -1.02 -3.59 3.65
C3 -0.80 -2.54 2.70
C4 0.41 -2.61 1.92
C5 0.56 -1.53 0.99
C6 -0.37 -0.51 0.84
C7 -0.15 0.56 -0.14
C8 1.00 0.80 -0.95
C9 0.67 1.90 -1.67
C10 1.36 2.69 -2.73
N11 0.73 2.64 -4.05
O12 -0.57 2.30 -1.34
N13 -1.09 1.45 -0.37
C14 -1.52 -0.51 1.64
C15 -1.74 -1.52 2.56
H16 1.08 -3.35 2.03
H17 1.45 -1.55 0.38
H18 1.92 0.25 -0.99
H19 2.38 2.32 -2.81
H20 1.41 3.73 -2.42
H21 -0.21 3.01 -4.00
H22 0.64 1.68 -4.35
H23 -2.24 0.29 1.52
H24 -2.63 -1.52 3.17

Relaxed:
Positions:
N1 -1.19 -4.44 4.42
C2 -1.02 -3.59 3.65
C3 -0.80 -2.54 2.70
C4 0.35 -2.55 1.91
C5 0.56 -1.53 0.99
C6 -0.37 -0.51 0.84
C7 -0.15 0.56 -0.14
C8 1.00 0.80 -0.95
C9 0.67 1.90 -1.67
C10 1.36 2.69 -2.73
N11 0.73 2.64 -4.05
O12 -0.57 2.30 -1.34
N13 -1.09 1.45 -0.37
C14 -1.52 -0.51 1.64
C15 -1.74 -1.52 2.56
H16 1.08 -3.35 2.03
H17 1.45 -1.55 0.38
H18 1.92 0.25 -0.99
H19 2.38 2.32 -2.81
H20 1.41 3.73 -2.42
H21 -0.21 3.01 -4.00
H22 0.64 1.68 -4.35
H23 -2.24 0.29 1.52
H24 -2.63 -1.52 3.17

CC(C)(C)/C=C/N[N+](=O)[O-]:

Relaxed:
Positions:
C1 -1.59 0.18 -0.93
C2 -0.84 -0.71 0.05
C3 -0.60 -2.08 -0.59
C4 -1.68 -0.89 1.32
C5 0.49 -0.13 0.44
C6 0.98 1.04 0.03
N7 2.21 1.54 0.49
N8 2.91 2.44 -0.28
O9 2.30 3.06 -1.13
O10 4.09 2.56 0.01
H11 -1.80 1.16 -0.50
H12 -2.54 -0.28 -1.19
H13 -1.02 0.32 -1.85
H14 -1.56 -2.56 -0.83
H15 -0.03 -1.99 -1.51
H16 -0.06 -2.74 0.09
H17 -1.89 0.07 1.79
H18 -2.63 -1.37 1.08
H19 -1.16 -1.52 2.04
H20 1.09 -0.74 1.12
H21 0.47 1.71 -0.64
H22 2.85 0.94 0.99

0.28 eV higher:
Positions:
C1 -1.60 0.21 -0.94
C2 -0.83 -0.73 0.06
C3 -0.61 -2.08 -0.59
C4 -1.69 -0.90 1.31
C5 0.49 -0.10 0.45
C6 0.96 1.02 0.05
N7 2.23 1.53 0.48
N8 2.94 2.42 -0.30
O9 2.27 3.05 -1.12
O10 4.10 2.56 0.01
H11 -1.80 1.17 -0.52
H12 -2.59 -0.29 -1.17
H13 -1.04 0.37 -1.88
H14 -1.55 -2.54 -0.82
H15 -0.03 -1.97 -1.49
H16 -0.07 -2.78 0.12
H17 -1.88 0.08 1.80
H18 -2.65 -1.35 1.08
H19 -1.15 -1.53 2.06
H20 1.09 -0.75 1.09
H21 0.47 1.74 -0.66
H22 2.87 0.96 0.99